Distorted molecules, calculated positions (Å) and forces (eV/Å, ±0.009). Atoms in the order of the SMILES, hydrogens last

CC[C@H](N)Cc1ccc(N)cc1:

Energy above the relaxed shape: 0.297 eV

atom x y z Fx Fy Fz
C1 -0.553 1.550 3.834 -0.011 0.000 -0.009
C2 -1.260 0.724 2.766 0.004 -0.005 0.013
C3 -0.427 0.524 1.509 -0.007 0.007 0.009
N4 -0.132 1.818 0.898 0.013 0.024 -0.019
C5 -1.180 -0.335 0.494 0.005 -0.028 0.019
C6 -0.368 -0.629 -0.737 0.041 -0.053 0.017
C7 0.644 -1.591 -0.712 -0.066 0.061 -0.010
C8 1.436 -1.839 -1.824 0.129 -0.054 -0.200
C9 1.237 -1.125 -3.008 -1.244 0.827 0.735
N10 2.032 -1.236 -4.107 3.594 -4.337 0.243
C11 0.229 -0.164 -3.045 -0.347 0.077 0.404
C12 -0.558 0.075 -1.924 -0.039 0.042 -0.070
H13 -1.135 1.583 4.754 -0.002 0.001 -0.005
H14 0.423 1.125 4.071 0.007 -0.011 0.008
H15 -0.405 2.578 3.507 0.000 0.010 -0.002
H16 -2.199 1.206 2.483 0.012 -0.003 0.005
H17 -1.507 -0.260 3.172 -0.003 0.004 -0.006
H18 0.490 -0.018 1.790 -0.003 -0.003 0.003
H19 0.375 1.679 0.032 -0.006 0.000 0.015
H20 0.470 2.366 1.499 -0.010 -0.012 -0.005
H21 -1.467 -1.271 0.979 -0.002 0.023 -0.004
H22 -2.095 0.192 0.218 -0.004 -0.005 0.000
H23 0.814 -2.161 0.193 0.004 -0.007 -0.001
H24 2.215 -2.589 -1.777 0.020 -0.015 -0.008
H25 2.494 -2.242 -4.143 -1.052 2.900 0.087
H26 1.652 -1.094 -4.994 -1.049 0.559 -1.235
H27 0.062 0.402 -3.953 0.023 -0.002 0.009
H28 -1.335 0.827 -1.972 -0.007 -0.001 0.004

FC(F)(F)c1cc(Oc2ccccc2)[nH]n1:

Energy above the relaxed shape: 2.048 eV

atom x y z Fx Fy Fz
F1 2.411 -3.125 0.440 0.004 0.130 2.445
C2 2.338 -3.043 -0.831 -0.353 -3.280 -2.224
F3 1.889 -4.365 -1.258 0.865 2.329 0.468
F4 3.589 -2.927 -1.287 -0.582 0.247 -0.349
C5 1.355 -2.044 -1.272 -0.044 1.416 -1.550
C6 0.687 -1.114 -0.450 -1.057 0.818 -1.586
C7 -0.060 -0.333 -1.397 2.994 -3.512 1.587
O8 -0.903 0.606 -1.343 -2.924 3.714 1.356
C9 -1.118 1.225 -0.044 3.339 -1.133 -3.076
C10 -2.277 0.992 0.549 1.378 2.898 4.006
C11 -2.349 1.606 1.848 -5.931 -3.937 -1.949
C12 -1.402 2.244 2.496 -0.001 1.395 1.895
C13 -0.262 2.413 1.852 6.685 2.360 -3.396
C14 -0.045 1.892 0.501 0.397 1.399 2.602
N15 0.204 -0.842 -2.589 0.985 0.137 -3.975
N16 1.135 -1.839 -2.596 -0.320 -0.309 1.651
H17 0.698 -0.979 0.605 0.024 -0.110 0.374
H18 -2.956 0.416 0.088 -2.680 -1.733 -1.092
H19 -3.330 1.380 2.323 0.832 0.521 -0.033
H20 -1.568 2.712 3.437 -0.169 0.015 0.609
H21 0.630 3.159 2.233 -2.369 -2.230 -0.649
H22 0.940 2.045 0.010 -1.100 -0.232 0.265
H23 0.035 -0.405 -3.561 0.027 -0.902 2.620

[N-]=[N+]=NC(=O)CF:

Energy above the relaxed shape: 0.196 eV

atom x y z Fx Fy Fz
N1 -2.317 -1.348 1.767 -2.693 -1.418 3.396
N2 -1.681 -0.969 0.973 3.654 1.724 -4.775
N3 -0.985 -0.638 -0.072 -0.583 0.013 1.535
C4 0.154 0.157 0.329 -1.138 -1.226 -1.988
O5 0.436 0.446 1.430 0.531 0.648 2.010
C6 0.914 0.495 -0.926 0.127 1.243 1.041
F7 1.999 1.277 -0.581 -0.271 -0.391 -0.340
H8 1.224 -0.412 -1.389 0.374 -0.613 -0.535
H9 0.250 1.069 -1.559 -0.001 0.019 -0.343

N#C/C=C\[C@H]1C[C@@H]1c1ccc(C(F)(F)F)cc1:

Energy above the relaxed shape: 0.356 eV

atom x y z Fx Fy Fz
N1 2.340 2.869 -2.851 0.161 0.119 -0.086
C2 2.580 1.747 -3.019 -0.936 1.402 0.541
C3 2.774 0.385 -3.155 5.542 -0.306 -3.082
C4 2.039 -0.594 -2.753 -2.381 -1.673 1.295
C5 0.780 -0.346 -2.050 -0.303 -0.358 0.180
C6 -0.343 -1.356 -2.155 0.018 0.035 0.016
C7 0.416 -1.224 -0.872 -0.011 0.046 -0.020
C8 -0.220 -0.606 0.326 -0.007 -0.042 -0.015
C9 -1.311 -1.226 0.935 -0.014 0.009 0.025
C10 -1.893 -0.681 2.072 0.009 -0.028 -0.029
C11 -1.383 0.496 2.606 0.017 0.032 0.015
C12 -2.036 1.115 3.806 0.010 -0.010 -0.014
F13 -3.003 1.975 3.455 -0.011 0.004 0.000
F14 -1.163 1.799 4.554 0.001 0.000 0.001
F15 -2.604 0.196 4.595 -0.005 0.003 0.006
C16 -0.301 1.130 2.007 0.012 -0.004 -0.015
C17 0.277 0.576 0.870 -0.020 0.016 0.047
H18 3.785 0.114 -3.716 -2.168 0.629 1.199
H19 2.321 -1.629 -2.912 0.114 0.135 -0.063
H20 0.480 0.689 -1.972 0.009 0.002 -0.004
H21 -0.171 -2.233 -2.762 -0.007 0.002 -0.005
H22 -1.345 -0.956 -2.188 -0.022 -0.016 0.007
H23 1.117 -2.022 -0.657 -0.002 0.005 0.003
H24 -1.706 -2.142 0.515 0.005 0.005 -0.001
H25 -2.734 -1.168 2.542 -0.010 -0.006 0.005
H26 0.091 2.045 2.426 -0.004 -0.006 -0.002
H27 1.119 1.068 0.404 0.005 0.003 -0.006